# Computed conformers (isolated molecules, atoms numbered as in the SMILES, hydrogens last, ±0.004 eV)

## NC(=O)C/C=C/C(=O)CC(=O)O

conformer: shape | relative energy (eV)
- 1: H13-N1-C2-O3 -177°; N1-C2-C4-C5 6°; C2-C4-C5-C6 -113°; C5-C6-C7-O8 175°; C6-C7-C9-C10 -76°; hydrogen bond N1-H···O11 2.11 Å | 0.000
- 2: H13-N1-C2-O3 176°; N1-C2-C4-C5 150°; C2-C4-C5-C6 -133°; C5-C6-C7-O8 -179°; C6-C7-C9-C10 176°; hydrogen bond O12-H···O8 1.71 Å | 0.071
- 3: H13-N1-C2-O3 0°; N1-C2-C4-C5 146°; C2-C4-C5-C6 -134°; C5-C6-C7-O8 -179°; C6-C7-C9-C10 76° | 0.107
- 4: H13-N1-C2-O3 1°; N1-C2-C4-C5 -116°; C2-C4-C5-C6 -11°; C5-C6-C7-O8 0°; C6-C7-C9-C10 170°; hydrogen bond O12-H···O8 1.72 Å | 0.108
- 5: H13-N1-C2-O3 9°; N1-C2-C4-C5 105°; C2-C4-C5-C6 -125°; C5-C6-C7-O8 175°; C6-C7-C9-C10 -72° | 0.119

## NC(=O)C/C=C/C(=O)CC(F)(F)F

- 1: H14-N1-C2-O3 -2°; N1-C2-C4-C5 148°; C2-C4-C5-C6 -132°; C5-C6-C7-O8 -178°; C6-C7-C9-C10 88° | 0.000
- 2: H14-N1-C2-O3 -1°; N1-C2-C4-C5 144°; C2-C4-C5-C6 -134°; C5-C6-C7-O8 179°; C6-C7-C9-C10 -177° | 0.012
- 3: H14-N1-C2-O3 -177°; N1-C2-C4-C5 30°; C2-C4-C5-C6 -113°; C5-C6-C7-O8 3°; C6-C7-C9-C10 71° | 0.016
- 4: H14-N1-C2-O3 172°; N1-C2-C4-C5 137°; C2-C4-C5-C6 -138°; C5-C6-C7-O8 176°; C6-C7-C9-C10 -88° | 0.020
- 5: H14-N1-C2-O3 5°; N1-C2-C4-C5 105°; C2-C4-C5-C6 8°; C5-C6-C7-O8 -2°; C6-C7-C9-C10 -74° | 0.038

## NC(=O)C/C=C/C(=O)CC1CC1

- 1: H13-N1-C2-O3 1°; N1-C2-C4-C5 144°; C2-C4-C5-C6 -128°; C5-C6-C7-O8 177°; C6-C7-C9-C10 -74° | 0.000
- 2: H13-N1-C2-O3 172°; N1-C2-C4-C5 137°; C2-C4-C5-C6 -131°; C5-C6-C7-O8 179°; C6-C7-C9-C10 -172° | 0.007
- 3: H13-N1-C2-O3 2°; N1-C2-C4-C5 142°; C2-C4-C5-C6 -132°; C5-C6-C7-O8 -178°; C6-C7-C9-C10 174° | 0.008
- 4: H13-N1-C2-O3 178°; N1-C2-C4-C5 23°; C2-C4-C5-C6 -114°; C5-C6-C7-O8 -7°; C6-C7-C9-C10 176° | 0.018